Conformers (computed, gas phase, atoms numbered as in the SMILES, hydrogens last, from a machine-learned potential, ±0.004 eV):

**C[C@H](c1ccc(N(C)c2cncnc2)cc1[C@H](Cl)CO)C1CC1**

| conformer | shape | ΔE (eV) |
| --- | --- | --- |
| 1 | C1-C2-C3-C4 -96°; C5-C6-N7-C8 -107°; C6-N7-C9-C10 -147°; C15-C16-C17-Cl18 42°; C16-C17-C19-O20 -175° | 0.000 |
| 2 | C1-C2-C3-C4 -95°; C5-C6-N7-C8 -67°; C6-N7-C9-C10 -37°; C15-C16-C17-Cl18 39°; C16-C17-C19-O20 63° | 0.057 |
| 3 | C1-C2-C3-C4 -94°; C5-C6-N7-C8 -6°; C6-N7-C9-C10 -35°; C15-C16-C17-Cl18 41°; C16-C17-C19-O20 -175° | 0.061 |
| 4 | C1-C2-C3-C4 -75°; C5-C6-N7-C8 -70°; C6-N7-C9-C10 150°; C15-C16-C17-Cl18 -118°; C16-C17-C19-O20 -53° | 0.128 |
| 5 | C1-C2-C3-C4 -74°; C5-C6-N7-C8 -104°; C6-N7-C9-C10 -148°; C15-C16-C17-Cl18 -117°; C16-C17-C19-O20 -56° | 0.139 |

**C=C/C=C(/O)C(=O)CCO**

| conformer | shape | ΔE (eV) |
| --- | --- | --- |
| 1 | C1-C2-C3-C4 179°; C3-C4-O5-H15 -180°; C3-C4-C6-O7 179°; C4-C6-C8-C9 -177°; C6-C8-C9-O10 -65°; hydrogen bond O5-H···O7 1.93 Å; hydrogen bond O10-H···O7 2.19 Å | 0.000 |
| 2 | C1-C2-C3-C4 180°; C3-C4-O5-H15 180°; C3-C4-C6-O7 -180°; C4-C6-C8-C9 180°; C6-C8-C9-O10 180°; hydrogen bond O5-H···O7 1.91 Å | 0.087 |
| 3 | C1-C2-C3-C4 179°; C3-C4-O5-H15 -156°; C3-C4-C6-O7 32°; C4-C6-C8-C9 -99°; C6-C8-C9-O10 66°; hydrogen bond O5-H···O10 1.83 Å | 0.129 |
| 4 | C1-C2-C3-C4 179°; C3-C4-O5-H15 1°; C3-C4-C6-O7 5°; C4-C6-C8-C9 -179°; C6-C8-C9-O10 -63°; hydrogen bond O10-H···O7 2.17 Å | 0.143 |

**C=C/C=C(\O)C(=O)CCO**

| conformer | shape | ΔE (eV) |
| --- | --- | --- |
| 1 | C1-C2-C3-C4 179°; C3-C4-O5-H15 -179°; C3-C4-C6-O7 179°; C4-C6-C8-C9 -176°; C6-C8-C9-O10 -65°; hydrogen bond O5-H···O7 1.99 Å; hydrogen bond O10-H···O7 2.18 Å | 0.000 |
| 2 | C1-C2-C3-C4 -180°; C3-C4-O5-H15 180°; C3-C4-C6-O7 -180°; C4-C6-C8-C9 180°; C6-C8-C9-O10 -180°; hydrogen bond O5-H···O7 1.98 Å | 0.094 |
| 3 | C1-C2-C3-C4 -180°; C3-C4-O5-H15 -180°; C3-C4-C6-O7 -180°; C4-C6-C8-C9 144°; C6-C8-C9-O10 -70°; hydrogen bond O5-H···O7 1.96 Å | 0.111 |
| 4 | C1-C2-C3-C4 180°; C3-C4-O5-H15 -179°; C3-C4-C6-O7 179°; C4-C6-C8-C9 87°; C6-C8-C9-O10 -179°; hydrogen bond O5-H···O7 1.97 Å | 0.135 |
| 5 | C1-C2-C3-C4 -180°; C3-C4-O5-H15 -179°; C3-C4-C6-O7 178°; C4-C6-C8-C9 -79°; C6-C8-C9-O10 -50°; hydrogen bond O5-H···O7 1.98 Å | 0.139 |

**CC(C)ON[C@H]1C[C@H](Nc2nnsn2)SC[C@@H]1F**

| conformer | shape | ΔE (eV) |
| --- | --- | --- |
| 1 | C1-C2-O4-N5 -69°; C2-O4-N5-C6 -131°; O4-N5-C6-C7 73°; C7-C8-N9-C10 168°; C8-N9-C10-N11 162°; N5 on C6 equatorial; N9 on C8 axial; F18 on C17 equatorial | 0.000 |
| 2 | C1-C2-O4-N5 -169°; C2-O4-N5-C6 -146°; O4-N5-C6-C7 75°; C7-C8-N9-C10 171°; C8-N9-C10-N11 -26°; N5 on C6 equatorial; N9 on C8 axial; F18 on C17 equatorial | 0.052 |
| 3 | C1-C2-O4-N5 -72°; C2-O4-N5-C6 -127°; O4-N5-C6-C7 72°; C7-C8-N9-C10 76°; C8-N9-C10-N11 -14°; N5 on C6 equatorial; N9 on C8 axial; F18 on C17 equatorial | 0.057 |
| 4 | C1-C2-O4-N5 -71°; C2-O4-N5-C6 -127°; O4-N5-C6-C7 -56°; C7-C8-N9-C10 78°; C8-N9-C10-N11 164°; N5 on C6 equatorial; N9 on C8 axial; F18 on C17 equatorial | 0.093 |
| 5 | C1-C2-O4-N5 -168°; C2-O4-N5-C6 -144°; O4-N5-C6-C7 -51°; C7-C8-N9-C10 78°; C8-N9-C10-N11 164°; N5 on C6 equatorial; N9 on C8 axial; F18 on C17 equatorial | 0.105 |

**CC(C)ON[C@H]1C[C@@H](Nc2nnsn2)SC[C@@H]1F**

| conformer | shape | ΔE (eV) |
| --- | --- | --- |
| 1 | C1-C2-O4-N5 168°; C2-O4-N5-C6 -129°; O4-N5-C6-C7 71°; C7-C8-N9-C10 -163°; C8-N9-C10-N11 26°; N5 on C6 equatorial; N9 on C8 equatorial; F18 on C17 equatorial | 0.000 |
| 2 | C1-C2-O4-N5 69°; C2-O4-N5-C6 129°; O4-N5-C6-C7 -69°; C7-C8-N9-C10 -81°; C8-N9-C10-N11 -19°; N5 on C6 equatorial; N9 on C8 equatorial; F18 on C17 equatorial | 0.043 |
| 3 | C1-C2-O4-N5 64°; C2-O4-N5-C6 -177°; O4-N5-C6-C7 72°; C7-C8-N9-C10 -171°; C8-N9-C10-N11 24°; N5 on C6 axial; N9 on C8 axial; F18 on C17 axial | 0.066 |
| 4 | C1-C2-O4-N5 170°; C2-O4-N5-C6 141°; O4-N5-C6-C7 -71°; C7-C8-N9-C10 61°; C8-N9-C10-N11 162°; N5 on C6 equatorial; N9 on C8 equatorial; F18 on C17 equatorial | 0.068 |
| 5 | C1-C2-O4-N5 168°; C2-O4-N5-C6 -126°; O4-N5-C6-C7 179°; C7-C8-N9-C10 -74°; C8-N9-C10-N11 -167°; N5 on C6 axial; N9 on C8 axial; F18 on C17 axial | 0.073 |

**C[S@](=O)C[P@H]c1ccc(N)cc1**

| conformer | shape | ΔE (eV) |
| --- | --- | --- |
| 1 | C1-S2-C4-P5 166°; S2-C4-P5-C6 48°; C4-P5-C6-C7 -81°; C8-C9-N10-H21 -157° | 0.000 |
| 2 | C1-S2-C4-P5 -93°; S2-C4-P5-C6 51°; C4-P5-C6-C7 -89°; C8-C9-N10-H21 -25° | 0.042 |
| 3 | C1-S2-C4-P5 68°; S2-C4-P5-C6 168°; C4-P5-C6-C7 -72°; C8-C9-N10-H21 -157° | 0.078 |
| 4 | C1-S2-C4-P5 -74°; S2-C4-P5-C6 -80°; C4-P5-C6-C7 -65°; C8-C9-N10-H21 158° | 0.083 |
| 5 | C1-S2-C4-P5 99°; S2-C4-P5-C6 -75°; C4-P5-C6-C7 -74°; C8-C9-N10-H21 -26° | 0.102 |